# Computed acidities (isolated molecules, 298.15 K, ±0.5 kcal/mol)

## COC(=O)CNC(=O)CCO

{"ion_formed": "COC(=O)C[N-]C(=O)CCO", "atom": "N", "deprotonation_enthalpy_kcal_per_mol": 348.8}
{"ion_formed": "COC(=O)[CH-]NC(=O)CCO", "atom": "C", "deprotonation_enthalpy_kcal_per_mol": 355.4}
{"ion_formed": "COC(=O)CNC(=O)[CH-]CO", "atom": "C", "deprotonation_enthalpy_kcal_per_mol": 367.7}

## COC(=O)CNC(=O)CCc1ccccc1

{"ion_formed": "COC(=O)C[N-]C(=O)CCc1ccccc1", "atom": "N", "deprotonation_enthalpy_kcal_per_mol": 351.4}
{"ion_formed": "COC(=O)[CH-]NC(=O)CCc1ccccc1", "atom": "C", "deprotonation_enthalpy_kcal_per_mol": 356.3}
{"ion_formed": "COC(=O)CNC(=O)[CH-]Cc1ccccc1", "atom": "C", "deprotonation_enthalpy_kcal_per_mol": 367.7}

## COC(=O)CNC(=O)CF

{"ion_formed": "COC(=O)C[N-]C(=O)CF", "atom": "N", "deprotonation_enthalpy_kcal_per_mol": 352.9}
{"ion_formed": "COC(=O)[CH-]NC(=O)CF", "atom": "C", "deprotonation_enthalpy_kcal_per_mol": 357.6}
{"ion_formed": "COC(=O)CNC(=O)[CH-]F", "atom": "C", "deprotonation_enthalpy_kcal_per_mol": 373.1}